Computed isomers (gas phase, 298.15 K)

**C6H7ClO2 (±0.018 eV)**

{"isomer": "O=C(O)[C@H]1CCC=C1Cl", "relative_enthalpy_ev": 0.000}
{"isomer": "C=C[C@H]1C[C@H](Cl)C(=O)O1", "relative_enthalpy_ev": 0.521}
{"isomer": "OCCc1ccc(Cl)o1", "relative_enthalpy_ev": 0.985}
{"isomer": "O=CCC(=O)/C=C/CCl", "relative_enthalpy_ev": 1.112}
{"isomer": "COc1ccc(CCl)o1", "relative_enthalpy_ev": 1.229}
{"isomer": "O=C/C=C/[C@H](C=O)CCl", "relative_enthalpy_ev": 1.264}
{"isomer": "COC(=O)C=C=CCCl", "relative_enthalpy_ev": 1.630}
{"isomer": "O=C(O)C[C@H]1C=C1CCl", "relative_enthalpy_ev": 1.944}

**C13H12S2 (±0.03 eV)**

{"isomer": "CSc1ccc(Sc2ccccc2)cc1", "relative_enthalpy_ev": 0.000}
{"isomer": "C1=C(c2cccs2)[C@H](c2cccs2)CC1", "relative_enthalpy_ev": 0.451}
{"isomer": "S=C(Cc1ccccc1)Cc1cccs1", "relative_enthalpy_ev": 0.467}
{"isomer": "C(=C\\[C@H]1C[C@H]1c1cccs1)/c1cccs1", "relative_enthalpy_ev": 1.475}

**C9H10N2OS (±0.01 eV)**

{"isomer": "CS/C=N/C(=O)Cc1ccncc1", "relative_enthalpy_ev": 0.000}
{"isomer": "CS/C=N\\C(=O)Cc1ccncc1", "relative_enthalpy_ev": 0.130}

**C11H9FN2O4 (±0.012 eV)**

{"isomer": "O=C1NC(=O)[C@H](c2ccc([N+](=O)[O-])cc2)[C@H]1CF", "relative_enthalpy_ev": 0.000}
{"isomer": "O=C1NC(=O)[C@H](c2ccc([N+](=O)[O-])cc2)[C@@H]1CF", "relative_enthalpy_ev": 0.058}

**C13H15ClO (±0.011 eV)**

{"isomer": "O=C1CC[C@H](Cc2ccccc2)C[C@H]1Cl", "relative_enthalpy_ev": 0.000}
{"isomer": "O=C1CC[C@H](Cc2ccccc2)C[C@@H]1Cl", "relative_enthalpy_ev": 0.048}

**C14H20N2O3S (±0.013 eV)**

{"isomer": "CO[C@H]1CC[C@H](S(=O)(=O)[C@@H]2CCc3ncncc3C2)C1", "relative_enthalpy_ev": 0.000}
{"isomer": "CO[C@H]1CC[C@H](S(=O)(=O)[C@H]2CCc3ncncc3C2)C1", "relative_enthalpy_ev": 0.004}
{"isomer": "CO[C@H]1CC[C@@H](S(=O)(=O)[C@H]2CCc3ncncc3C2)C1", "relative_enthalpy_ev": 0.039}
{"isomer": "CO[C@H]1CC[C@@H](S(=O)(=O)[C@@H]2CCc3ncncc3C2)C1", "relative_enthalpy_ev": 0.051}